Conformers, computed (gas phase, atoms numbered as in the SMILES, hydrogens last, ±0.1 kcal/mol):

C1C[C@H]2C[C@H]3CSCC[C@@H]3[C@@H]2C1:

conformer	shape	energy above the lowest (kcal/mol)
1	C4 on C5 equatorial; C11 on C10 equatorial	0.00
2	differs in other angles	2.67

NC(=O)C=C=Cc1cccs1:

conformer	shape	energy above the lowest (kcal/mol)
1	H12-N1-C2-O3 5°; N1-C2-C4-C5 -1°; C5-C6-C7-C8 179°	0.00
2	H12-N1-C2-O3 -4°; N1-C2-C4-C5 -4°; C5-C6-C7-C8 -5°	0.80
3	H12-N1-C2-O3 -7°; N1-C2-C4-C5 -177°; C5-C6-C7-C8 180°	2.49
4	H12-N1-C2-O3 8°; N1-C2-C4-C5 179°; C5-C6-C7-C8 -11°	3.28